Computed conformers (gas phase, atoms numbered as in the SMILES, hydrogens last, ±0.004 eV):

**O/C(=C/F)C1CC1**

conformer: shape | ΔE (eV)
1: H8-O1-C2-C3 155°; O1-C2-C5-C6 141° | 0.000
2: H8-O1-C2-C3 -179°; O1-C2-C5-C6 35° | 0.036
3: H8-O1-C2-C3 -7°; O1-C2-C5-C6 143° | 0.041

**O/C(=C\F)C1CC1**

1: H8-O1-C2-C3 -2°; O1-C2-C5-C6 153° | 0.000
2: H8-O1-C2-C3 166°; O1-C2-C5-C6 76° | 0.122
3: H8-O1-C2-C3 178°; O1-C2-C5-C6 -35° | 0.191

**N#CC[C@H]1CC[C@@H](C(=O)O)CC1**

1: C2-C3-C4-C5 60°; C6-C7-C8-O9 126°; C7-C8-O10-H21 -179°; C3 on C4 equatorial; C8 on C7 axial | 0.000
2: C2-C3-C4-C5 176°; C6-C7-C8-O9 129°; C7-C8-O10-H21 -178°; C3 on C4 equatorial; C8 on C7 axial | 0.011
3: C2-C3-C4-C5 -64°; C6-C7-C8-O9 -11°; C7-C8-O10-H21 178°; C3 on C4 equatorial; C8 on C7 axial | 0.025
4: C2-C3-C4-C5 64°; C6-C7-C8-O9 109°; C7-C8-O10-H21 177° | 0.235
5: C2-C3-C4-C5 -58°; C6-C7-C8-O9 112°; C7-C8-O10-H21 177° | 0.247

**N#CC[C@H]1CC[C@H](C(=O)O)CC1**

1: C2-C3-C4-C5 -62°; C6-C7-C8-O9 -17°; C7-C8-O10-H21 178°; C3 on C4 equatorial; C8 on C7 equatorial | 0.000
2: C2-C3-C4-C5 176°; C6-C7-C8-O9 -14°; C7-C8-O10-H21 178°; C3 on C4 equatorial; C8 on C7 equatorial | 0.005
3: C2-C3-C4-C5 61°; C6-C7-C8-O9 -14°; C7-C8-O10-H21 179°; C3 on C4 equatorial; C8 on C7 equatorial | 0.011
4: C2-C3-C4-C5 176°; C6-C7-C8-O9 117°; C7-C8-O10-H21 -180°; C3 on C4 equatorial; C8 on C7 equatorial | 0.036
5: C2-C3-C4-C5 -61°; C6-C7-C8-O9 -99°; C7-C8-O10-H21 4°; C3 on C4 equatorial; C8 on C7 equatorial | 0.217